## Geometry, computed (gas phase, Å, at the energy minimum)

17
C4H9NO2S
H 1.7397 1.7332 0.2254
C -1.5244 0.7924 0.8705
C 0.0751 -0.9899 -0.3850
H 1.3112 -3.4678 -1.2917
H 1.1652 0.5326 1.3930
H 0.3196 -1.4709 0.5660
H 0.2053 -1.4404 -2.3129
H -0.6023 2.2792 -0.3807
O 1.5092 -2.5307 -1.3538
H -0.3293 2.5086 1.3517
N 0.1994 -1.9524 -1.4358
C 0.9322 1.0406 0.4484
C -0.3977 1.7622 0.5569
H -1.3645 0.3232 1.8434
H -2.4898 1.2942 0.8970
S -1.6819 -0.5085 -0.3830
O 0.9332 0.0944 -0.6094

Structure: ON[C@H]1OCCCS1

23
C6H8F3NO3S2
C 1.0497 -0.6862 0.6607
H 1.5736 -0.0225 1.3550
H -0.9509 -0.9373 -0.0640
H 3.1931 0.6679 -0.6586
F -0.2808 0.0386 -2.5167
H -2.3017 1.3178 2.5491
H 0.8436 -3.4449 0.0671
N 1.1134 -1.9994 1.2490
H 0.7011 -1.9400 2.1741
F -2.2405 0.3107 -1.6756
O -0.9023 0.0979 1.7236
C -0.3662 -0.1668 0.4423
F -1.1752 1.9933 -2.4961
H -2.8522 0.3882 1.1159
C 2.1952 0.4694 -1.0585
H 2.2325 0.3947 -2.1402
S 1.2098 1.9247 -0.5430
O 0.2314 -2.8787 0.5413
C -2.0208 0.9224 1.5783
C -1.0316 0.8746 -1.7932
O 1.6877 -0.7537 -0.5918
S -1.4922 2.2891 0.4959
C -0.4168 1.1402 -0.4145

Structure: ON[C@H]1OCS[C@]2(C(F)(F)F)SCO[C@H]12